Bond dissociation enthalpies of C[Si](C)(C)CC#CS(C)(=O)=O (computed, isolated molecules, 298.15 K, ±2 kJ/mol)

bond	radicals formed	bond dissociation enthalpy (kJ/mol)
C-Si	[CH3] + C[Si](C)CC#CS(C)(=O)=O	389.9
C-Si	C[Si](C)C + [CH2]C#CS(C)(=O)=O	353.1
C-C	[CH2][Si](C)(C)C + [C]#CS(C)(=O)=O	542.0
C-S	[C]#CC[Si](C)(C)C + C[S](=O)=O	400.9
C-S	C[Si](C)(C)CC#C[S](=O)=O + [CH3]	309.1
C-H	[CH2][Si](C)(C)CC#CS(C)(=O)=O + [H]	425.2
C-H	C[Si](C)(C)[CH]C#CS(C)(=O)=O + [H]	373.1
C-H	[CH2]S(=O)(=O)C#CC[Si](C)(C)C + [H]	436.4